# Reaction thermochemistry (computed, isolated molecules, 298.15 K, machine-learned potential, ±3 kJ/mol)

| reaction | reaction enthalpy (kJ/mol) | Gibbs energy of reaction (kJ/mol) | log10 K |
| --- | --- | --- | --- |
| COP(=O)(CS(C)=O)OC + water, O = COP(=O)(CSC)OC + hydrogen peroxide, OO | 217 | 209 | -36.6 |
| COP(=O)(OC)C(Cl)[Si](C)(C)C + hydrogen chloride, Cl = COP(=O)(C[Si](C)(C)C)OC + chlorine, ClCl | 99 | 96 | -16.7 |
| COP(=O)(Cc1ccc(C)cc1Cl)OC + hydrogen chloride, Cl = COP(=O)(Cc1ccc(C)cc1)OC + chlorine, ClCl | 120 | 118 | -20.7 |
| COP(=O)(Cc1ccc(N)cc1Cl)OC + hydrogen chloride, Cl = COP(=O)(Cc1ccc(N)cc1)OC + chlorine, ClCl | 123 | 121 | -21.1 |
| COP(=O)(Cc1ccc([N+](=O)[O-])c(Cl)c1)OC + hydrogen chloride, Cl = COP(=O)(Cc1ccc([N+](=O)[O-])cc1)OC + chlorine, ClCl | 93 | 90 | -15.7 |
| COP(=O)(OC)C(Cl)c1ccco1 + hydrogen chloride, Cl = COP(=O)(Cc1ccco1)OC + chlorine, ClCl | 98 | 96 | -16.8 |
| methanol, CO + COP(C)(=O)O = COP(C)(=O)OC + water, O | -9 | -6 | 1.1 |
| CNC(=O)COP(C)(=O)OC + water, O = COP(C)(=O)OCC(=O)O + methylamine, CN | 37 | 37 | -6.4 |